Conformers, calculated (isolated molecules, atoms numbered as in the SMILES, hydrogens last, from a machine-learned potential, ±0.1 kcal/mol)

C[C@@H]1C[C@@H](C(F)(F)F)OC[C@@H]1N(CC=O)CNCO:

conformer: shape | relative energy (kcal/mol)
1: C3-C4-C5-F6 -60°; C10-C11-N12-C13 111°; C11-N12-C13-C14 -69°; N12-C13-C14-O15 0°; C11-N12-C16-N17 -161°; C1 on C2 axial; C5 on C4 equatorial; N12 on C11 equatorial; hydrogen bond O19-H···N12 2.09 Å | 0.00
2: C3-C4-C5-F6 -61°; C10-C11-N12-C13 176°; C11-N12-C13-C14 163°; N12-C13-C14-O15 146°; C11-N12-C16-N17 61°; C1 on C2 axial; C5 on C4 equatorial; N12 on C11 equatorial | 1.76
3: C3-C4-C5-F6 -60°; C10-C11-N12-C13 68°; C11-N12-C13-C14 -159°; N12-C13-C14-O15 -152°; C11-N12-C16-N17 173°; C1 on C2 axial; C5 on C4 equatorial; N12 on C11 equatorial | 2.04
4: C3-C4-C5-F6 -180°; C10-C11-N12-C13 -54°; C11-N12-C13-C14 155°; N12-C13-C14-O15 114°; C11-N12-C16-N17 76°; C1 on C2 axial; C5 on C4 equatorial; N12 on C11 equatorial; hydrogen bond O19-H···O15 2.13 Å | 2.88
5: C3-C4-C5-F6 -60°; C10-C11-N12-C13 -163°; C11-N12-C13-C14 -57°; N12-C13-C14-O15 -1°; C11-N12-C16-N17 -158°; C1 on C2 axial; C5 on C4 equatorial; N12 on C11 equatorial | 3.02

C[C@@H]1C[C@@H](C(F)(F)F)OC[C@H]1N(CC=O)CNCO:

1: C3-C4-C5-F6 -62°; C10-C11-N12-C13 -144°; C11-N12-C13-C14 144°; N12-C13-C14-O15 154°; C11-N12-C16-N17 -158°; C1 on C2 equatorial; C5 on C4 axial; N12 on C11 equatorial | 0.00
2: C3-C4-C5-F6 -62°; C10-C11-N12-C13 -144°; C11-N12-C13-C14 143°; N12-C13-C14-O15 155°; C11-N12-C16-N17 -158°; C1 on C2 equatorial; C5 on C4 axial; N12 on C11 equatorial | 0.30
3: C3-C4-C5-F6 -63°; C10-C11-N12-C13 61°; C11-N12-C13-C14 130°; N12-C13-C14-O15 -12°; C11-N12-C16-N17 -166°; C1 on C2 equatorial; C5 on C4 axial; N12 on C11 equatorial | 0.36
4: C3-C4-C5-F6 178°; C10-C11-N12-C13 -108°; C11-N12-C13-C14 67°; N12-C13-C14-O15 -3°; C11-N12-C16-N17 66°; hydrogen bond N17-H···O9 2.28 Å | 1.09
5: C3-C4-C5-F6 -63°; C10-C11-N12-C13 46°; C11-N12-C13-C14 155°; N12-C13-C14-O15 138°; C11-N12-C16-N17 -67° | 1.47